## Bond strengths (calculated, isolated molecules, 298.15 K, some bonds left out, ±2 kJ/mol)

### CC(C)(C)CC(=O)F

bond: radicals formed | bond dissociation enthalpy (kJ/mol)
C-C: methyl radical, [CH3] + C[C](C)CC(=O)F | 364
C-C: tert-butyl radical, C[C](C)C + [CH2]C(=O)F | 346
C-C: [CH2]C(C)(C)C + O=[C]F | 404
C-F: CC(C)(C)C[C]=O + fluorine atom, [F] | 505
C-H: [CH2]C(C)(C)CC(=O)F + hydrogen atom, [H] | 430
C-H: CC(C)(C)[CH]C(=O)F + hydrogen atom, [H] | 393

### COc1cnccc1C1CC1

C-O: methyl radical, [CH3] + [O]c1cnccc1C1CC1 | 262
C-O: methoxy radical, C[O] + [c]1cnccc1C1CC1 | 419
C-C: COc1[c]ccnc1 + [CH]1CC1 | 470
C-H: [CH2]Oc1cnccc1C1CC1 + hydrogen atom, [H] | 409
C-H: COc1[c]nccc1C1CC1 + hydrogen atom, [H] | 440
C-H: COc1cn[c]cc1C1CC1 + hydrogen atom, [H] | 452
C-H: COc1cnc[c]c1C1CC1 + hydrogen atom, [H] | 469
C-H: COc1cnccc1[C]1CC1 + hydrogen atom, [H] | 410
C-H: COc1cnccc1C1[CH]C1 + hydrogen atom, [H] | 453

### C#Cc1cccc(C(N)=O)n1

C-C: [C]#C + NC(=O)c1ccc[c]n1 | 560
C-C: C#Cc1ccc[c]n1 + N[C]=O | 419
C-N: C#Cc1cccc([C]=O)n1 + amino radical, [NH2] | 442
C-H: [C]#Cc1cccc(C(N)=O)n1 + hydrogen atom, [H] | 556
C-H: C#Cc1[c]ccc(C(N)=O)n1 + hydrogen atom, [H] | 479
C-H: C#Cc1c[c]cc(C(N)=O)n1 + hydrogen atom, [H] | 471
C-H: C#Cc1cc[c]c(C(N)=O)n1 + hydrogen atom, [H] | 485

### OCCSSCOc1ccccc1

C-O: hydroxyl radical, [OH] + [CH2]CSSCOc1ccccc1 | 393
C-C: [CH2]O + [CH2]SSCOc1ccccc1 | 348
C-S: [CH2]CO + [S]SCOc1ccccc1 | 265
S-S: OCC[S] + [S]COc1ccccc1 | 278
C-S: OCCS[S] + [CH2]Oc1ccccc1 | 242
C-O: [CH2]SSCCO + phenoxy radical, [O]c1ccccc1 | 256
C-O: [O]CSSCCO + phenyl radical, [c]1ccccc1 | 422
O-H: [O]CCSSCOc1ccccc1 + hydrogen atom, [H] | 441
C-H: O[CH]CSSCOc1ccccc1 + hydrogen atom, [H] | 381
C-H: OC[CH]SSCOc1ccccc1 + hydrogen atom, [H] | 398
C-H: OCCSS[CH]Oc1ccccc1 + hydrogen atom, [H] | 383
C-H: OCCSSCOc1[c]cccc1 + hydrogen atom, [H] | 470
C-H: OCCSSCOc1c[c]ccc1 + hydrogen atom, [H] | 471
C-H: OCCSSCOc1cc[c]cc1 + hydrogen atom, [H] | 476

### COCC(=O)NCC(F)(F)F

C-O: methyl radical, [CH3] + [O]CC(=O)NCC(F)(F)F | 352
C-O: methoxy radical, C[O] + [CH2]C(=O)NCC(F)(F)F | 348
C-C: [CH2]OC + O=[C]NCC(F)(F)F | 363
C-N: COC[C]=O + [NH]CC(F)(F)F | 418
C-N: COCC([NH])=O + [CH2]C(F)(F)F | 421
C-C: [CH2]NC(=O)COC + F[C](F)F | 387
C-F: COCC(=O)NC[C](F)F + fluorine atom, [F] | 535
C-H: [CH2]OCC(=O)NCC(F)(F)F + hydrogen atom, [H] | 408
C-H: CO[CH]C(=O)NCC(F)(F)F + hydrogen atom, [H] | 372
N-H: COCC(=O)[N]CC(F)(F)F + hydrogen atom, [H] | 471
C-H: COCC(=O)N[CH]C(F)(F)F + hydrogen atom, [H] | 396

### COC1CC(C(N)=O)CCC1=O

C-O: methyl radical, [CH3] + NC(=O)C1CCC(=O)C([O])C1 | 345
C-O: methoxy radical, C[O] + NC(=O)C1C[CH]C(=O)CC1 | 333
C-C: COC1C[CH]CCC1=O + N[C]=O | 363
C-N: COC1CC([C]=O)CCC1=O + amino radical, [NH2] | 414
C-H: [CH2]OC1CC(C(N)=O)CCC1=O + hydrogen atom, [H] | 404
C-H: CO[C]1CC(C(N)=O)CCC1=O + hydrogen atom, [H] | 347
C-H: COC1[CH]C(C(N)=O)CCC1=O + hydrogen atom, [H] | 420
C-H: COC1C[C](C(N)=O)CCC1=O + hydrogen atom, [H] | 391
N-H: COC1CC(C([NH])=O)CCC1=O + hydrogen atom, [H] | 469
C-H: COC1CC(C(N)=O)[CH]CC1=O + hydrogen atom, [H] | 416
C-H: COC1CC(C(N)=O)C[CH]C1=O + hydrogen atom, [H] | 381